**Enthalpies of isomers (computed, isolated molecules, 298.15 K, machine-learned potential, ±1 kJ/mol)**

C10H14O2S

| isomer | relative enthalpy (kJ/mol) |
| --- | --- |
| COC[C@H](c1ccccc1)[S@](C)=O | 0 |
| COC[C@H](c1ccccc1)[S@@](C)=O | 1 |

C10H13F3

| isomer | relative enthalpy (kJ/mol) |
| --- | --- |
| C#C[C@H]1CCCCC[C@H]1C(F)(F)F | 4 |
| C#C[C@H]1CCCCC[C@@H]1C(F)(F)F | 0 |